Calculated positions (Å), relaxed molecules. Atoms in the order of the SMILES, hydrogens last

**Cc1ccc(CC(=O)C2CCC2)cc1**

atom x y z
C1 -2.325 3.079 1.711
C2 -1.668 2.209 0.677
C3 -2.314 1.081 0.173
C4 -1.722 0.291 -0.803
C5 -0.461 0.608 -1.309
C6 0.195 -0.301 -2.315
C7 0.683 -1.586 -1.665
O8 0.365 -2.672 -2.100
C9 1.527 -1.442 -0.427
C10 2.341 -2.657 0.056
C11 1.925 -2.317 1.504
C12 0.756 -1.489 0.927
C13 0.187 1.735 -0.809
C14 -0.408 2.523 0.171
H15 -2.992 2.497 2.345
H16 -1.585 3.562 2.347
H17 -2.919 3.862 1.238
H18 -3.292 0.814 0.555
H19 -2.238 -0.586 -1.173
H20 1.060 0.201 -2.755
H21 -0.490 -0.574 -3.114
H22 2.129 -0.533 -0.478
H23 3.401 -2.675 -0.183
H24 1.870 -3.573 -0.296
H25 1.676 -3.142 2.165
H26 2.659 -1.676 1.990
H27 -0.144 -2.094 0.824
H28 0.504 -0.538 1.387
H29 1.167 1.998 -1.187
H30 0.115 3.394 0.546

**O=C(O)C/C=N/C[C@@H]1CO1**

atom x y z
O1 -3.620 -2.154 1.161
C2 -2.550 -1.735 0.812
O3 -1.761 -2.405 -0.024
C4 -2.065 -0.376 1.314
C5 -0.663 0.064 1.036
N6 0.122 -0.567 0.264
C7 1.441 -0.009 0.031
C8 1.503 0.553 -1.358
C9 2.298 1.745 -1.641
O10 0.874 1.824 -1.516
H11 -0.923 -1.899 -0.139
H12 -2.746 0.370 0.897
H13 -2.244 -0.355 2.390
H14 -0.341 0.984 1.531
H15 2.177 -0.808 0.135
H16 1.673 0.785 0.748
H17 1.301 -0.144 -2.163
H18 2.677 1.909 -2.640
H19 2.851 2.213 -0.837

**C=C(/C=C/N)S(C)(=O)=O**

atom x y z
C1 0.886 0.980 -1.981
C2 0.251 0.384 -0.961
C3 0.525 -0.973 -0.513
C4 -0.214 -1.701 0.345
N5 0.135 -2.957 0.798
S6 -0.942 1.386 -0.106
C7 -0.161 1.680 1.451
O8 -2.122 0.603 0.134
O9 -1.056 2.645 -0.781
H10 1.629 0.437 -2.550
H11 0.656 1.998 -2.255
H12 1.417 -1.418 -0.941
H13 -1.129 -1.306 0.760
H14 -0.628 -3.542 1.089
H15 0.828 -3.449 0.260
H16 0.049 0.727 1.931
H17 0.750 2.248 1.285
H18 -0.874 2.256 2.036